Computed forces (eV/Å, ±0.009) and positions (Å), distorted molecules. Atoms in the order of the SMILES, hydrogens last

C#CC[C@@H]1N[C@@H]1CN

Energy above the relaxed shape: 7.72 eV

{"atoms": ["C", "C", "C", "C", "N", "C", "C", "N", "H", "H", "H", "H", "H", "H", "H", "H", "H", "H"],
 "forces": [[0.04, -0.55, -1.47], [-1.71, 5.1, 23.47], [2.94, -3.62, -30.02], [2.85, 7.74, 1.5], [-2.73, 0.0, 0.25], [9.6, 2.74, -3.22], [-7.93, -8.83, 3.96], [0.98, 2.22, 2.87], [-0.34, 0.79, 2.94], [0.14, 0.54, 0.76], [-0.59, -2.25, 1.87], [-3.59, -2.39, 0.02], [0.21, -0.05, 0.29], [-1.79, -0.59, 0.55], [-0.95, 0.32, -1.43], [4.09, -0.46, 0.33], [-0.38, -0.04, -2.75], [-0.84, -0.66, 0.1]],
 "positions": [[-0.99, 2.07, 2.42], [-0.99, 1.74, 1.26], [-0.87, 1.49, 0.16], [0.46, 0.86, -0.51], [0.7, 0.1, -1.74], [0.82, -0.43, -0.32], [0.01, -1.37, 0.07], [0.31, -2.69, -0.61], [-1.15, 2.32, 3.36], [-1.64, 0.89, -0.4], [-0.82, 2.54, -0.59], [1.57, 1.75, -0.36], [1.57, 0.4, -2.15], [1.95, -0.53, -0.16], [0.25, -1.55, 1.19], [-1.33, -1.11, -0.03], [0.25, -2.48, -1.54], [-0.29, -3.42, -0.32]]}

F[C@@H]1CC[C@@H](C2CC2)C1

Energy above the relaxed shape: 0.57 eV

{"atoms": ["F", "C", "C", "C", "C", "C", "C", "C", "C", "H", "H", "H", "H", "H", "H", "H", "H", "H", "H", "H", "H", "H"],
 "forces": [[0.78, 0.43, -0.45], [-1.68, -0.65, 6.33], [-1.3, 0.81, -1.08], [2.27, 1.14, 0.71], [1.59, 1.31, 0.57], [-1.13, -0.41, 0.14], [0.22, -1.82, 0.0], [-0.2, 0.56, -0.64], [0.32, -0.46, -1.42], [0.54, 0.65, -4.68], [0.28, -0.18, 0.27], [0.57, -0.71, 0.01], [-0.92, -1.47, 0.23], [-1.24, 0.19, -0.95], [-0.82, -0.29, 0.35], [0.34, 0.07, -0.11], [0.46, 1.26, -0.04], [-0.3, -0.07, 0.0], [-0.17, -0.31, 0.09], [0.44, 0.19, 0.37], [0.05, -0.07, 0.34], [-0.11, -0.16, -0.05]],
 "positions": [[-1.24, -2.1, -1.93], [-0.24, -1.08, -2.09], [1.01, -1.52, -1.3], [0.56, -1.39, 0.15], [-0.4, -0.19, 0.19], [0.28, 1.03, 0.84], [-0.59, 2.13, 1.44], [0.22, 1.19, 2.33], [-0.77, 0.13, -1.25], [-0.14, -0.88, -3.05], [1.78, -0.8, -1.59], [1.25, -2.51, -1.63], [0.09, -2.25, 0.49], [1.46, -1.29, 0.85], [-1.25, -0.41, 0.79], [1.17, 1.36, 0.35], [-0.29, 3.12, 1.33], [-1.65, 1.97, 1.4], [-0.32, 0.47, 2.91], [1.07, 1.61, 2.8], [-0.27, 1.02, -1.64], [-1.83, 0.28, -1.41]]}

CCc1ccc(F)cc1

Energy above the relaxed shape: 0.17 eV

{"atoms": ["C", "C", "C", "C", "C", "C", "F", "C", "C", "H", "H", "H", "H", "H", "H", "H", "H", "H"],
 "forces": [[0.0, -0.01, 0.02], [0.01, -0.02, -0.03], [-0.01, 0.02, 0.01], [-0.04, -0.04, -0.09], [-0.84, -0.99, -2.26], [-0.1, 0.01, -0.12], [0.01, 0.01, 0.02], [0.04, -0.02, 0.02], [-0.02, 0.0, -0.01], [0.0, 0.0, -0.01], [0.0, 0.0, 0.0], [0.0, 0.02, 0.0], [0.0, 0.0, 0.01], [0.0, 0.01, 0.0], [0.01, 0.0, 0.01], [0.95, 1.02, 2.44], [0.0, 0.0, -0.01], [0.0, 0.0, 0.0]],
 "positions": [[2.51, -0.13, 0.42], [1.26, -0.86, 0.9], [0.01, -0.31, 0.27], [-0.46, -0.82, -0.94], [-1.6, -0.29, -1.55], [-2.26, 0.75, -0.92], [-3.36, 1.26, -1.5], [-1.83, 1.28, 0.28], [-0.69, 0.74, 0.87], [2.61, -0.2, -0.66], [3.41, -0.54, 0.87], [2.46, 0.93, 0.67], [1.19, -0.79, 1.98], [1.35, -1.92, 0.66], [0.06, -1.63, -1.42], [-2.01, -0.71, -2.58], [-2.38, 2.08, 0.74], [-0.34, 1.13, 1.81]]}

O=[N+]([O-])N[C@@H]1C[C@H](S)CO1

Energy above the relaxed shape: 0.63 eV

{"atoms": ["O", "N", "O", "N", "C", "C", "C", "S", "C", "O", "H", "H", "H", "H", "H", "H", "H", "H"],
 "forces": [[0.49, 0.19, -0.27], [0.25, -0.53, 1.6], [-0.48, -0.12, 0.59], [-4.06, 4.4, -9.7], [0.77, -0.27, 1.6], [-0.14, -0.05, -0.08], [-0.01, -0.02, 0.02], [0.0, -0.01, -0.01], [-0.02, 0.01, 0.04], [-0.13, 0.1, -0.13], [2.98, -3.91, 6.17], [0.38, 0.21, 0.21], [-0.02, 0.0, 0.0], [-0.01, -0.01, 0.01], [0.0, 0.0, -0.01], [0.0, 0.0, 0.01], [0.0, -0.01, -0.01], [0.01, 0.01, -0.02]],
 "positions": [[3.47, 1.64, -0.11], [2.4, 1.65, -0.69], [2.2, 1.93, -1.85], [1.32, 1.32, 0.21], [0.18, 0.73, -0.56], [-0.99, 0.59, 0.42], [-1.43, -0.86, 0.22], [-2.24, -1.49, 1.71], [-0.11, -1.52, -0.13], [0.5, -0.58, -1.01], [1.63, 0.91, 0.93], [-0.05, 1.32, -1.44], [-0.64, 0.73, 1.44], [-1.78, 1.31, 0.23], [-2.12, -0.94, -0.62], [-2.57, -2.68, 1.22], [-0.2, -2.46, -0.66], [0.49, -1.67, 0.78]]}

COC(=O)/C=C/[C@@H](C=O)C(C)C

Energy above the relaxed shape: 0.39 eV

{"atoms": ["C", "O", "C", "O", "C", "C", "C", "C", "O", "C", "C", "C", "H", "H", "H", "H", "H", "H", "H", "H", "H", "H", "H", "H", "H", "H"],
 "forces": [[-0.67, 0.04, 1.39], [-0.89, -0.14, -2.53], [1.51, 1.25, 0.85], [-0.57, -0.61, 0.06], [0.62, -0.08, 1.72], [0.41, 0.2, -1.45], [-0.64, 0.47, 0.36], [0.28, 0.49, -0.41], [0.32, 0.05, 0.44], [1.22, -0.34, 0.54], [-0.94, 0.23, -0.05], [-2.39, 1.35, -2.55], [0.11, 0.14, 0.04], [-0.15, -0.25, -0.1], [0.52, -0.25, -0.22], [0.14, 0.09, -0.13], [-0.73, -0.45, 0.17], [-0.05, 0.0, 0.06], [-0.31, -0.48, -0.14], [-0.68, -0.34, -0.12], [0.2, -0.34, 0.05], [0.89, 0.54, 0.31], [-0.38, -0.58, -0.15], [0.28, 1.23, 1.14], [0.43, -0.26, 0.18], [1.46, -1.95, 0.54]],
 "positions": [[-1.1, 0.03, -4.83], [-1.23, -0.4, -3.42], [-0.26, 0.01, -2.66], [0.66, 0.74, -3.02], [-0.46, -0.49, -1.3], [0.41, -0.18, -0.3], [0.35, -0.67, 1.11], [1.4, -1.74, 1.25], [2.46, -1.59, 1.79], [0.49, 0.49, 2.13], [-0.46, 1.63, 1.84], [0.32, -0.06, 3.58], [-1.12, 1.11, -4.87], [-1.97, -0.36, -5.32], [-0.19, -0.34, -5.24], [-1.33, -1.1, -1.09], [1.29, 0.45, -0.56], [-0.62, -1.16, 1.25], [1.21, -2.66, 0.7], [1.54, 0.88, 2.06], [-0.32, 2.11, 0.86], [-1.52, 1.25, 1.84], [-0.31, 2.45, 2.57], [0.44, 0.72, 4.26], [-0.73, -0.39, 3.66], [1.0, -0.8, 3.76]]}

C=C[C@@H](F)C[C@H]([SiH3])C=C

Energy above the relaxed shape: 6.28 eV

{"atoms": ["C", "C", "C", "F", "C", "C", "Si", "C", "C", "H", "H", "H", "H", "H", "H", "H", "H", "H", "H", "H", "H", "H"],
 "forces": [[-3.5, -15.66, 16.55], [1.62, 16.6, -14.74], [-6.06, -4.0, -13.86], [5.2, 1.27, -2.27], [-0.18, 2.51, 1.01], [1.78, 8.13, -2.3], [0.53, 0.38, -1.77], [5.09, 6.47, -9.06], [-4.99, -9.12, 9.37], [1.01, 1.79, -0.34], [0.0, -0.15, -1.46], [0.58, -0.45, 1.04], [2.33, 0.13, 14.17], [-0.09, -0.89, 0.94], [-0.46, -1.2, 0.13], [-3.27, -6.38, -0.36], [0.64, -0.18, 1.4], [-0.18, -1.02, 0.39], [-0.47, 0.12, 0.48], [-1.39, -0.94, 0.12], [0.81, 1.05, 1.36], [1.0, 1.52, -0.8]],
 "positions": [[1.08, -2.7, -0.06], [1.22, -1.95, -0.89], [1.63, -0.37, -0.5], [2.66, -0.14, -1.2], [0.58, 0.59, -0.94], [-0.62, 0.5, 0.05], [-1.96, 1.8, -0.62], [-0.37, 0.93, 1.44], [-0.65, 0.23, 2.36], [0.63, -3.77, -0.12], [1.25, -2.47, 1.04], [0.92, -1.97, -1.97], [1.74, -0.39, 0.36], [0.35, 0.64, -2.03], [1.06, 1.63, -0.82], [-1.08, -0.3, -0.16], [-2.41, 1.63, -2.13], [-1.49, 3.27, -0.63], [-3.16, 1.59, 0.15], [0.35, 1.81, 1.51], [-0.54, 0.33, 3.39], [-1.28, -0.75, 2.3]]}

S/C=C/C=C/C=C\c1ccc(Cl)cc1

Energy above the relaxed shape: 6.80 eV

{"atoms": ["S", "C", "C", "C", "C", "C", "C", "C", "C", "C", "C", "Cl", "C", "C", "H", "H", "H", "H", "H", "H", "H", "H", "H", "H", "H"],
 "forces": [[-1.75, 1.69, -0.54], [4.73, -5.06, 3.29], [-6.94, 0.21, 2.48], [-5.59, 6.29, -4.27], [5.72, -5.56, 4.2], [-6.26, 3.33, -1.73], [-2.91, -0.04, 4.58], [0.82, -1.25, -1.42], [6.09, -1.77, -7.0], [-9.58, 3.71, 4.68], [2.64, -0.96, 1.72], [-0.57, 0.25, 0.16], [-2.9, 1.16, -5.39], [-5.08, -0.69, 22.67], [1.62, -0.65, -0.43], [-1.38, 0.44, -0.43], [1.53, 0.19, -1.15], [5.83, -0.17, -1.49], [-2.07, 1.17, -0.42], [3.75, -1.6, -0.83], [1.45, 0.93, -1.99], [1.28, -0.67, 1.82], [1.07, -0.29, -1.74], [1.37, -0.47, 1.47], [7.15, -0.15, -18.21]],
 "positions": [[1.49, -4.96, 3.27], [1.94, -3.71, 2.03], [1.28, -2.77, 1.47], [1.75, -1.82, 0.68], [0.95, -0.74, -0.06], [1.76, 0.06, -0.89], [1.1, 1.02, -1.66], [-0.31, 1.64, -1.21], [-0.82, 1.68, 0.23], [-1.93, 2.25, 0.33], [-2.85, 2.7, -0.68], [-4.38, 3.29, -0.29], [-2.36, 2.62, -1.91], [-1.14, 2.1, -2.33], [0.18, -4.46, 3.57], [3.06, -3.86, 1.94], [0.19, -2.74, 1.86], [2.69, -1.87, 0.46], [0.04, -0.78, 0.44], [2.6, -0.25, -1.31], [1.47, 1.59, -2.42], [-0.21, 1.37, 0.98], [-2.41, 2.38, 1.39], [-3.09, 2.96, -2.76], [-0.82, 2.1, -3.09]]}

O=C(/C=C/O)CCc1ccccc1

Energy above the relaxed shape: 1.89 eV

{"atoms": ["O", "C", "C", "C", "O", "C", "C", "C", "C", "C", "C", "C", "C", "H", "H", "H", "H", "H", "H", "H", "H", "H", "H", "H", "H"],
 "forces": [[-11.07, 1.1, -6.99], [13.17, 0.06, 6.89], [0.31, 0.1, 0.55], [-2.22, -1.28, -0.02], [-0.59, 1.27, -1.01], [-1.01, -1.65, -0.6], [0.66, -0.01, -0.55], [-2.41, 0.74, 1.53], [-0.01, -0.12, 1.25], [0.61, -0.96, -1.64], [4.43, -1.0, 3.3], [-2.16, 0.28, 0.59], [-3.01, 0.36, 1.24], [0.11, 0.05, -0.26], [0.32, -0.85, 0.84], [1.04, 0.21, 0.02], [-0.71, -0.4, 0.12], [1.14, 0.73, 0.06], [0.08, -0.15, 0.33], [0.13, 0.53, -0.86], [0.41, 0.14, -0.85], [-0.05, 0.49, -0.45], [-0.59, 0.06, 0.42], [0.39, 0.47, -3.7], [1.03, -0.16, -0.21]],
 "positions": [[-2.7, 1.55, -0.4], [-1.81, 1.4, 0.23], [-0.55, 2.26, -0.09], [0.69, 2.16, 0.46], [1.81, 2.83, 0.19], [-1.66, 0.42, 1.37], [-1.62, -1.03, 0.78], [-0.27, -1.28, -0.04], [0.84, -1.61, 0.71], [2.05, -1.71, 0.09], [2.08, -1.55, -1.35], [1.02, -1.19, -2.03], [-0.18, -1.05, -1.39], [-0.78, 3.04, -0.81], [0.85, 1.41, 1.18], [1.46, 3.47, -0.44], [-2.53, 0.6, 1.99], [-0.86, 0.48, 2.06], [-2.46, -1.14, 0.08], [-1.72, -1.77, 1.62], [0.68, -1.8, 1.8], [2.89, -2.11, 0.66], [3.05, -1.69, -1.87], [1.01, -1.06, -3.02], [-1.14, -0.77, -1.86]]}